Bonds broken and formed, computed (isolated molecules, 298.15 K, bond dissociation enthalpies in kJ/mol, machine-learned potential, ±1.9 kJ/mol)

O=[N+]([O-])CNCO + N → NNC[N+](=O)[O-] + CO; broken N-C in O=[N+]([O-])CNCO 368, N-H in N 449; formed N-N in NNC[N+](=O)[O-] 287, C-H in CO 402; ΔH 817 - 689 = 128 kJ/mol

Oc1cc(Br)on1 + N → Nc1cc(O)no1 + Br; broken C-Br in Oc1cc(Br)on1 353, N-H in N 449; formed C-N in Nc1cc(O)no1 473, Br-H in Br 365; ΔH 802 - 838 = -36 kJ/mol

COC(=O)CC=C=O + Br → CBr + O=C=CCC(=O)O; broken C-O in COC(=O)CC=C=O 367, Br-H in Br 365; formed C-Br in CBr 294, O-H in O=C=CCC(=O)O 458; ΔH 732 - 752 = -20 kJ/mol